Reaction enthalpies from bond strengths, calculated (isolated molecules, 298.15 K, bond dissociation enthalpies in kJ/mol, machine-learned potential, ±2 kJ/mol)

NCCC#CCCc1ccccc1 + Cl -> NCCC#CCCl + Cc1ccccc1
Broken: C-C in NCCC#CCCc1ccccc1 283.7, Cl-H in Cl 431.1
Formed: C-Cl in NCCC#CCCl 293.5, C-H in Cc1ccccc1 374.7
ΔH = 714.8 - 668.2 = 46.6 kJ/mol

CC1C=CCCC1 + [H][H] -> C1=CCCCC1 + C
Broken: C-C in CC1C=CCCC1 308.5, H-H in [H][H] 435.4
Formed: C-H in C1=CCCCC1 351.1, C-H in C 438.0
ΔH = 743.9 - 789.1 = -45.2 kJ/mol

CC#CC(CC(F)F)C(=O)O + CCl -> C + O=C(O)C(C#CCCl)CC(F)F
Broken: H-C in CC#CC(CC(F)F)C(=O)O 383.0, C-Cl in CCl 349.7
Formed: H-C in C 438.0, C-Cl in O=C(O)C(C#CCCl)CC(F)F 290.6
ΔH = 732.7 - 728.6 = 4.1 kJ/mol